## Bond dissociation enthalpy by substituent (calculated, gas phase, 298.15 K, machine-learned potential, ±2 kJ/mol)

substituent: molecule; product; bond dissociation enthalpy (kJ/mol)
- cyclopropyl: NCNC(=O)CC1CC1; NC[N]C(=O)CC1CC1 + [H]; 455
- methyl: CCC(=O)NCN; CCC(=O)[N]CN + [H]; 450
- acetoxy: CC(=O)OCC(=O)NCN; CC(=O)OCC(=O)[N]CN + [H]; 454
- nitroamino: NCNC(=O)CN[N+](=O)[O-]; NC[N]C(=O)CN[N+](=O)[O-] + [H]; 452
- carboxy: NCNC(=O)CC(=O)O; NC[N]C(=O)CC(=O)O + [H]; 463